**Computed isomers (gas phase, 298.15 K, ±0.2 kcal/mol)**

C13H17NO:

{"isomer": "Cc1ccc([C@H]2CC[C@H](CN)C2=O)cc1", "enthalpy_above_the_lowest_of_these_kcal_per_mol": 0.0}
{"isomer": "Cc1ccc([C@H]2CC[C@@H](CN)C2=O)cc1", "enthalpy_above_the_lowest_of_these_kcal_per_mol": 0.6}

C10H21OPSi:

{"isomer": "CP(C)[C@H]1CC[C@H]([Si](C)(C)C)C1=O", "enthalpy_above_the_lowest_of_these_kcal_per_mol": 0.4}
{"isomer": "CP(C)[C@H]1CC[C@@H]([Si](C)(C)C)C1=O", "enthalpy_above_the_lowest_of_these_kcal_per_mol": 0.0}